Conformers, computed (gas phase, atoms numbered as in the SMILES, hydrogens last, ±0.4 kJ/mol):

C=C[C@@H]1CCCC[C@H]1C#N

| conformer | shape | relative energy (kJ/mol) |
| --- | --- | --- |
| 1 | C1-C2-C3-C4 -121°; C2 on C3 equatorial; C9 on C8 equatorial | 0.00 |
| 2 | C1-C2-C3-C4 3°; C2 on C3 equatorial; C9 on C8 equatorial | 0.19 |
| 3 | C1-C2-C3-C4 -120°; C2 on C3 axial; C9 on C8 axial | 4.85 |
| 4 | C1-C2-C3-C4 -11°; C2 on C3 axial; C9 on C8 axial | 5.66 |
| 5 | C1-C2-C3-C4 135°; C2 on C3 axial; C9 on C8 axial | 6.05 |

CO/C(CS(C)(=O)=O)=N\COC(F)(F)F

| conformer | shape | relative energy (kJ/mol) |
| --- | --- | --- |
| 1 | C1-O2-C3-C4 -2°; O2-C3-C4-S5 92°; C3-C4-S5-C6 69°; C3-N9-C10-O11 -178°; N9-C10-O11-C12 90° | 0.00 |
| 2 | C1-O2-C3-C4 -2°; O2-C3-C4-S5 92°; C3-C4-S5-C6 71°; C3-N9-C10-O11 -177°; N9-C10-O11-C12 -91° | 2.42 |
| 3 | C1-O2-C3-C4 -2°; O2-C3-C4-S5 92°; C3-C4-S5-C6 71°; C3-N9-C10-O11 -179°; N9-C10-O11-C12 -179° | 3.51 |
| 4 | C1-O2-C3-C4 5°; O2-C3-C4-S5 -94°; C3-C4-S5-C6 -71°; C3-N9-C10-O11 170°; N9-C10-O11-C12 63° | 3.81 |

FCNC(=S)NCCl

| conformer | shape | relative energy (kJ/mol) |
| --- | --- | --- |
| 1 | F1-C2-N3-C4 83°; C2-N3-C4-S5 4°; N3-C4-N6-C7 -6°; C4-N6-C7-Cl8 76° | 0.00 |
| 2 | F1-C2-N3-C4 84°; C2-N3-C4-S5 12°; N3-C4-N6-C7 -169°; C4-N6-C7-Cl8 84° | 1.22 |
| 3 | F1-C2-N3-C4 73°; C2-N3-C4-S5 171°; N3-C4-N6-C7 -179°; C4-N6-C7-Cl8 -171° | 2.88 |
| 4 | F1-C2-N3-C4 84°; C2-N3-C4-S5 11°; N3-C4-N6-C7 -174°; C4-N6-C7-Cl8 -178° | 8.85 |
| 5 | F1-C2-N3-C4 108°; C2-N3-C4-S5 148°; N3-C4-N6-C7 -49°; C4-N6-C7-Cl8 -70° | 15.27 |

c1ccc2c(NCN3CCC[C@@H]3CC[C@@H]3CNCO3)cccc2c1

| conformer | shape | relative energy (kJ/mol) |
| --- | --- | --- |
| 1 | C4-C5-N6-C7 -176°; C5-N6-C7-N8 -73°; N6-C7-N8-C9 177°; C11-C12-C13-C14 71°; C12-C13-C14-C15 162° | 0.00 |
| 2 | C4-C5-N6-C7 -168°; C5-N6-C7-N8 65°; N6-C7-N8-C9 59°; C11-C12-C13-C14 -59°; C12-C13-C14-C15 -161° | 2.54 |
| 3 | C4-C5-N6-C7 165°; C5-N6-C7-N8 106°; N6-C7-N8-C9 -64°; C11-C12-C13-C14 -68°; C12-C13-C14-C15 -178° | 17.82 |
| 4 | C4-C5-N6-C7 -173°; C5-N6-C7-N8 -177°; N6-C7-N8-C9 -66°; C11-C12-C13-C14 75°; C12-C13-C14-C15 -177° | 17.95 |
| 5 | C4-C5-N6-C7 -177°; C5-N6-C7-N8 65°; N6-C7-N8-C9 62°; C11-C12-C13-C14 68°; C12-C13-C14-C15 80° | 18.64 |

c1ccc2c(NCN3CCC[C@@H]3CC[C@H]3CNCO3)cccc2c1

| conformer | shape | relative energy (kJ/mol) |
| --- | --- | --- |
| 1 | C4-C5-N6-C7 174°; C5-N6-C7-N8 -176°; N6-C7-N8-C9 167°; C11-C12-C13-C14 -58°; C12-C13-C14-C15 -72°; hydrogen bond N6-H···O19 2.07 Å | 0.00 |
| 2 | C4-C5-N6-C7 -156°; C5-N6-C7-N8 94°; N6-C7-N8-C9 165°; C11-C12-C13-C14 74°; C12-C13-C14-C15 62° | 6.50 |
| 3 | C4-C5-N6-C7 154°; C5-N6-C7-N8 -155°; N6-C7-N8-C9 -65°; C11-C12-C13-C14 149°; C12-C13-C14-C15 160° | 7.41 |
| 4 | C4-C5-N6-C7 161°; C5-N6-C7-N8 -60°; N6-C7-N8-C9 175°; C11-C12-C13-C14 76°; C12-C13-C14-C15 171° | 12.05 |
| 5 | C4-C5-N6-C7 172°; C5-N6-C7-N8 -179°; N6-C7-N8-C9 -60°; C11-C12-C13-C14 -64°; C12-C13-C14-C15 -84° | 19.87 |

Nc1ccc(/C=C/CB(O)O)cc1

| conformer | shape | relative energy (kJ/mol) |
| --- | --- | --- |
| 1 | H14-N1-C2-C3 156°; C4-C5-C6-C7 -176°; C6-C7-C8-B9 98°; C7-C8-B9-O10 -24°; C8-B9-O10-H22 2° | 0.00 |
| 2 | H14-N1-C2-C3 26°; C4-C5-C6-C7 171°; C6-C7-C8-B9 -99°; C7-C8-B9-O10 -158°; C8-B9-O10-H22 -177° | 0.10 |
| 3 | H14-N1-C2-C3 -157°; C4-C5-C6-C7 176°; C6-C7-C8-B9 98°; C7-C8-B9-O10 161°; C8-B9-O10-H22 -2° | 8.92 |
| 4 | H14-N1-C2-C3 26°; C4-C5-C6-C7 -179°; C6-C7-C8-B9 98°; C7-C8-B9-O10 -23°; C8-B9-O10-H22 2° | 8.95 |